Geometry and vibrations (calculated, isolated molecules, Å, at the energy minimum)

**CCO[C@@H]1C[C@@H]2[C@@H](CCO)N(C(=O)O[C@@H]3CCCCSC3)C[C@H]2N1, C17H30N2O4S**

54
CCO[C@@H]1C[C@@H]2[C@@H](CCO)N(C(=O)O[C@@H]3CCCCSC3)C[C@H]2N1 C17H30N2O4S
C 4.09 5.81 0.75
C 2.72 5.20 0.49
O 2.47 4.07 1.31
C 3.02 2.86 0.79
C 2.14 2.30 -0.37
C 1.73 0.94 0.18
C 0.42 0.20 -0.07
C 0.41 -0.67 -1.31
C 0.39 0.17 -2.58
O 0.18 -0.63 -3.74
N 0.36 -0.59 1.20
C -0.77 -1.21 1.63
O -0.94 -1.68 2.74
O -1.70 -1.23 0.65
C -2.91 -1.95 0.92
C -2.67 -3.46 0.91
C -1.93 -3.99 -0.32
C -2.81 -4.46 -1.48
C -3.97 -3.54 -1.84
S -3.58 -1.77 -1.83
C -3.92 -1.42 -0.09
C 1.37 -0.18 2.19
C 1.70 1.20 1.66
N 2.98 1.85 1.85
H 4.22 6.70 0.13
H 4.89 5.12 0.52
H 4.17 6.11 1.80
H 1.94 5.92 0.72
H 2.61 4.93 -0.57
H 4.05 3.05 0.49
H 1.29 2.96 -0.50
H 2.69 2.25 -1.31
H 2.55 0.23 0.00
H -0.42 0.89 -0.10
H -0.49 -1.29 -1.31
H 1.28 -1.33 -1.31
H -0.38 0.94 -2.50
H 1.35 0.67 -2.74
H -0.66 -1.07 -3.62
H -3.26 -1.67 1.92
H -2.09 -3.68 1.81
H -3.64 -3.96 1.03
H -1.25 -3.23 -0.67
H -1.31 -4.84 -0.01
H -2.18 -4.60 -2.35
H -3.24 -5.44 -1.24
H -4.81 -3.67 -1.16
H -4.33 -3.76 -2.84
H -4.91 -1.82 0.15
H -3.96 -0.34 -0.00
H 0.93 -0.22 3.19
H 2.25 -0.84 2.16
H 0.85 1.86 1.90
H 3.08 2.31 2.74

Harmonic vibrations (cm^-1): 17, 24, 32, 41, 42, 55, 68, 86, 91, 100, 110, 125, 146, 182, 192, 206, 229, 237, 251, 260, 275, 291, 300, 318, 332, 353, 364, 379, 397, 416, 445, 474, 492, 504, 516, 571, 595, 612, 649, 682, 692, 728, 739, 770, 782, 791, 795, 799, 837, 846, 868, 879, 893, 897, 915, 935, 963, 969, 989, 991, 1009, 1029, 1048, 1056, 1072, 1084, 1094, 1097, 1103, 1112, 1120, 1126, 1132, 1133, 1156, 1160, 1171, 1180, 1187, 1198, 1209, 1216, 1217, 1225, 1240, 1262, 1266, 1286, 1289, 1294, 1311, 1311, 1328, 1332, 1334, 1337, 1340, 1360, 1374, 1379, 1383, 1386, 1386, 1395, 1404, 1407, 1410, 1420, 1425, 1431, 1434, 1447, 1450, 1452, 1468, 1488, 1491, 1496, 1497, 1500, 1502, 1503, 1521, 1523, 1530, 1760, 2960, 2996, 3010, 3016, 3022, 3026, 3032, 3039, 3044, 3047, 3048, 3051, 3052, 3056, 3059, 3060, 3071, 3089, 3093, 3101, 3106, 3108, 3111, 3119, 3121, 3122, 3133, 3139, 3544, 3819
Zero-point energy: 297.4 kcal/mol
Entropy at 298.15 K (vibrations below 60 cm^-1 counted as 60): 699.2 J/(mol K)
Rotational constants (GHz): 0.432, 0.103, 0.093

**CCO[C@@H]1C[C@@H]2[C@H](CN(C(=O)O[C@@H]3CCCCSC3)[C@H]2CCO)N1, C17H30N2O4S**

54
CCO[C@@H]1C[C@@H]2[C@H](CN(C(=O)O[C@@H]3CCCCSC3)[C@H]2CCO)N1 C17H30N2O4S
C 3.29 -5.08 3.96
C 2.22 -4.05 4.23
O 1.49 -3.85 3.04
C 0.41 -2.95 3.20
C -0.27 -2.84 1.82
C 0.44 -1.62 1.28
C 0.41 -0.71 2.50
C 1.18 0.49 2.00
N 0.59 0.61 0.65
C 0.14 1.82 0.24
O 0.41 2.88 0.76
O -0.65 1.69 -0.86
C -1.15 2.93 -1.42
C -2.36 2.50 -2.22
C -3.04 3.59 -3.06
C -2.23 4.00 -4.29
C -1.35 5.23 -4.12
S -0.39 5.32 -2.58
C -0.03 3.59 -2.22
C 0.03 -0.69 0.15
C 0.61 -1.02 -1.22
C -0.05 -2.21 -1.90
O 0.16 -3.45 -1.24
N 0.87 -1.60 3.55
H 3.96 -4.73 3.18
H 2.84 -6.02 3.63
H 3.87 -5.27 4.86
H 1.54 -4.40 5.02
H 2.66 -3.11 4.56
H -0.25 -3.35 3.98
H -1.34 -2.63 1.95
H -0.15 -3.74 1.25
H 1.49 -1.89 1.13
H -0.63 -0.39 2.65
H 2.25 0.29 1.96
H 1.01 1.42 2.54
H -1.43 3.59 -0.61
H -3.08 2.08 -1.51
H -2.06 1.68 -2.88
H -3.26 4.46 -2.44
H -4.00 3.19 -3.39
H -1.61 3.15 -4.61
H -2.90 4.21 -5.13
H -0.67 5.32 -4.97
H -1.97 6.13 -4.10
H 0.86 3.62 -1.59
H 0.20 3.04 -3.13
H -1.06 -0.60 0.08
H 0.48 -0.15 -1.87
H 1.68 -1.20 -1.12
H -1.13 -2.07 -1.93
H 0.29 -2.27 -2.94
H 1.11 -3.62 -1.24
H 0.55 -1.32 4.47

Harmonic vibrations (cm^-1): 17, 24, 29, 38, 42, 66, 74, 86, 94, 108, 123, 130, 145, 174, 186, 202, 212, 235, 254, 260, 278, 282, 293, 307, 316, 332, 369, 385, 393, 441, 446, 460, 466, 478, 512, 542, 575, 603, 644, 667, 682, 726, 779, 786, 792, 810, 827, 836, 838, 847, 858, 891, 906, 909, 925, 936, 951, 958, 986, 996, 1002, 1015, 1030, 1044, 1054, 1063, 1093, 1094, 1106, 1117, 1119, 1128, 1145, 1148, 1156, 1159, 1170, 1174, 1179, 1189, 1199, 1220, 1224, 1233, 1242, 1254, 1268, 1276, 1288, 1291, 1303, 1307, 1320, 1324, 1331, 1337, 1342, 1348, 1366, 1372, 1381, 1386, 1394, 1398, 1402, 1406, 1411, 1421, 1427, 1432, 1439, 1443, 1452, 1459, 1483, 1485, 1492, 1493, 1495, 1498, 1508, 1510, 1516, 1528, 1536, 1757, 2946, 2978, 2997, 3016, 3018, 3022, 3024, 3031, 3035, 3038, 3048, 3049, 3051, 3053, 3056, 3058, 3070, 3076, 3084, 3088, 3097, 3099, 3099, 3125, 3128, 3133, 3144, 3171, 3567, 3836
Zero-point energy: 297.1 kcal/mol
Entropy at 298.15 K (vibrations below 60 cm^-1 counted as 60): 699.6 J/(mol K)
Rotational constants (GHz): 0.541, 0.084, 0.078

**CP(C)c1cccc(CBr)c1, C9H12BrP**

23
CP(C)c1cccc(CBr)c1 C9H12BrP
C 2.44 0.17 1.60
P 0.73 0.56 2.14
C 0.65 2.31 1.58
C -0.24 -0.25 0.82
C -1.29 -1.08 1.19
C -2.07 -1.72 0.22
C -1.80 -1.52 -1.13
C -0.75 -0.70 -1.52
C -0.45 -0.48 -2.96
Br -1.39 1.11 -3.64
C 0.02 -0.07 -0.54
H 2.64 0.46 0.57
H 2.61 -0.91 1.69
H 3.15 0.68 2.25
H 0.98 2.43 0.55
H -0.37 2.67 1.67
H 1.29 2.92 2.22
H -1.50 -1.24 2.24
H -2.89 -2.36 0.52
H -2.41 -2.01 -1.88
H -0.80 -1.30 -3.58
H 0.60 -0.28 -3.15
H 0.83 0.58 -0.86

Harmonic vibrations (cm^-1): 20, 31, 76, 108, 150, 198, 205, 237, 245, 266, 306, 359, 409, 437, 508, 569, 649, 679, 704, 712, 724, 809, 828, 870, 887, 894, 914, 930, 942, 968, 1001, 1016, 1101, 1122, 1148, 1190, 1233, 1262, 1308, 1316, 1328, 1347, 1452, 1464, 1468, 1476, 1480, 1490, 1514, 1624, 1642, 3028, 3031, 3108, 3115, 3116, 3130, 3131, 3158, 3175, 3177, 3181, 3202
Zero-point energy: 116.0 kcal/mol
Entropy at 298.15 K (vibrations below 60 cm^-1 counted as 60): 468.2 J/(mol K)
Rotational constants (GHz): 1.143, 0.331, 0.286